Computed conformers of C[Si](C)(C)[C@@H]1C=CCC[C@H]1C1CC1 (gas phase, atoms numbered as in the SMILES, hydrogens last, ±0.004 eV)

conformer: shape | energy above the lowest (eV)
1: C1-Si2-C5-C6 -171°; C9-C10-C11-C12 -80° | 0.000
2: C1-Si2-C5-C6 -39°; C9-C10-C11-C12 -139° | 0.061
3: C1-Si2-C5-C6 68°; C9-C10-C11-C12 173° | 0.068
4: C1-Si2-C5-C6 -57°; C9-C10-C11-C12 44° | 0.115
5: C1-Si2-C5-C6 -169°; C9-C10-C11-C12 61° | 0.169